Geometry of CO/C(CC(C)=O)=N\Cc1ccc(C#N)cc1, C13H14N2O2 (calculated, gas phase, Å, at the energy minimum)

Rotational constants (GHz): 1.192, 0.175, 0.158

31
C13H14N2O2
H 1.839 -3.603 -2.355
O 1.638 -0.010 -4.285
H 0.229 -3.322 -3.041
H -2.004 2.774 2.696
C -1.447 1.858 2.827
H 1.262 -0.939 0.756
H 1.847 2.305 -3.251
H -0.200 -0.111 5.294
C -1.148 1.414 4.114
C -0.017 -0.494 3.188
C -0.429 0.230 4.294
C 0.084 -0.965 -1.590
N -0.271 -0.339 -0.546
H -1.259 1.455 0.724
C 1.136 -2.842 -2.676
C -1.577 2.169 5.255
C 0.906 1.843 -2.970
H 0.077 2.411 -3.396
H 0.540 -1.411 3.328
C -1.028 1.122 1.725
N -1.922 2.777 6.179
H 0.774 1.846 -1.888
C 0.170 -0.882 0.726
H -1.180 0.188 -2.794
H 1.581 -2.231 -3.457
C -0.311 -0.058 1.894
O 0.856 -2.072 -1.502
C -0.295 -0.425 -2.945
C 0.842 0.437 -3.491
H -0.508 -1.216 -3.659
H -0.185 -1.910 0.843